Calculated reaction enthalpies from bond strengths (gas phase, 298.15 K, bond dissociation enthalpies in kcal/mol, machine-learned potential, ±0.5 kcal/mol)

CC(=O)NCCCC[N+](=O)[O-] + N (ammonia) → NCC[N+](=O)[O-] + CCNC(C)=O; broken C-C in CC(=O)NCCCC[N+](=O)[O-] 92.7, N-H in N (ammonia) 107.2; formed C-N in NCC[N+](=O)[O-] 87.3, C-H in CCNC(C)=O 102.1; ΔH 199.9 - 189.4 = 10.5 kcal/mol

CC(=O)OCCCCBr + OO (hydrogen peroxide) → CO (methanol) + O=C(O)OCCCCBr; broken C-C in CC(=O)OCCCCBr 94.2, O-O in OO (hydrogen peroxide) 50.1; formed C-O in CO (methanol) 91.8, C-O in O=C(O)OCCCCBr 111.6; ΔH 144.3 - 203.4 = -59.1 kcal/mol

CC(=O)OCCCCC(C)C + Br (hydrogen bromide) → CC(=O)OCCCBr + CC(C)C (isobutane); broken C-C in CC(=O)OCCCCC(C)C 89.1, Br-H in Br (hydrogen bromide) 87.2; formed C-Br in CC(=O)OCCCBr 71.6, C-H in CC(C)C (isobutane) 101.8; ΔH 176.3 - 173.4 = 2.9 kcal/mol

CC(=O)OCCCCC(F)(F)F + Br (hydrogen bromide) → CC(=O)OCCCCBr + FC(F)F (fluoroform); broken C-C in CC(=O)OCCCCC(F)(F)F 101.6, Br-H in Br (hydrogen bromide) 87.2; formed C-Br in CC(=O)OCCCCBr 71.6, C-H in FC(F)F (fluoroform) 106.6; ΔH 188.8 - 178.2 = 10.6 kcal/mol

CC(=O)OCCCCCN + Br (hydrogen bromide) → CC(=O)OCBr + CCCCN; broken C-C in CC(=O)OCCCCCN 89.4, Br-H in Br (hydrogen bromide) 87.2; formed C-Br in CC(=O)OCBr 66.2, C-H in CCCCN 101.5; ΔH 176.6 - 167.7 = 8.9 kcal/mol